Heats of reaction (computed, gas phase, 298.15 K, ±3 kJ/mol)

reaction: reaction enthalpy (kJ/mol)
CS(=O)(=O)c1cccc(CCCCCl)c1 ⇌ C=CCCc1cccc(S(C)(=O)=O)c1 + hydrogen chloride (Cl): 61.9
propene (C=CC) + CCc1cccc(S(C)(=O)=O)c1 ⇌ C=CCCc1cccc(S(C)(=O)=O)c1 + methane (C): -12.0
C=CCCc1cccc(S(=O)(=O)CCl)c1 + hydrogen chloride (Cl) ⇌ C=CCCc1cccc(S(C)(=O)=O)c1 + chlorine (ClCl): 97.6
1-butene (C=CCC) + Cc1cccc(S(C)(=O)=O)c1 ⇌ C=CCCc1cccc(S(C)(=O)=O)c1 + methane (C): -14.2
CS(=O)(=O)c1cccc(CCCCO)c1 ⇌ C=CCCc1cccc(S(C)(=O)=O)c1 + water (O): 38.6
C=CCCc1cc(S(C)(=O)=O)ccc1Cl + hydrogen chloride (Cl) ⇌ C=CCCc1cccc(S(C)(=O)=O)c1 + chlorine (ClCl): 123.7
CC(Cl)CCc1cccc(S(C)(=O)=O)c1 ⇌ C=CCCc1cccc(S(C)(=O)=O)c1 + hydrogen chloride (Cl): 78.9
C=CCC(Cl)c1cccc(S(C)(=O)=O)c1 + hydrogen chloride (Cl) ⇌ C=CCCc1cccc(S(C)(=O)=O)c1 + chlorine (ClCl): 122.5
CSc1cccc(CCCCO)c1 ⇌ C=CCCc1cccc(SC)c1 + water (O): 33.8
CCCCc1cccc(SC)c1 ⇌ C=CCCc1cccc(SC)c1 + hydrogen ([H][H]): 123.3
C=CCCc1ccc(Cl)c(SC)c1 + hydrogen chloride (Cl) ⇌ C=CCCc1cccc(SC)c1 + chlorine (ClCl): 117.2
C=CCCc1cccc(SCCl)c1 + hydrogen chloride (Cl) ⇌ C=CCCc1cccc(SC)c1 + chlorine (ClCl): 114.6
ethylene (C=C) + CCCc1cccc(SC)c1 ⇌ C=CCCc1cccc(SC)c1 + methane (C): -20.4
1-butene (C=CCC) + CSc1cccc(C)c1 ⇌ C=CCCc1cccc(SC)c1 + methane (C): -16.0
CSc1cccc(CCC(C)Cl)c1 ⇌ C=CCCc1cccc(SC)c1 + hydrogen chloride (Cl): 82.6
C=CC(Cl)Cc1cccc(SC)c1 + hydrogen chloride (Cl) ⇌ C=CCCc1cccc(SC)c1 + chlorine (ClCl): 124.8
C=CCCc1cccc([N+](=O)[O-])c1[N+](=O)[O-] + water (O) ⇌ C=CCCc1cccc([N+](=O)[O-])c1 + nitric acid (O[N+](=O)[O-]): 82.4
C=CCCc1cccc([N+](=O)[O-])c1Cl + hydrogen chloride (Cl) ⇌ C=CCCc1cccc([N+](=O)[O-])c1 + chlorine (ClCl): 94.5
CC(O)CCc1cccc([N+](=O)[O-])c1 ⇌ C=CCCc1cccc([N+](=O)[O-])c1 + water (O): 56.0
O=[N+]([O-])c1cccc(CCCCBr)c1 ⇌ C=CCCc1cccc([N+](=O)[O-])c1 + hydrogen bromide (Br): 70.9
CCCCc1cccc([N+](=O)[O-])c1 ⇌ C=CCCc1cccc([N+](=O)[O-])c1 + hydrogen ([H][H]): 126.6
C=CCCc1cccc(N)c1 + 2 water (O) ⇌ C=CCCc1cccc([N+](=O)[O-])c1 + 3 hydrogen ([H][H]): 455.4
C=CCCc1ccc(Cl)c([N+](=O)[O-])c1 + hydrogen chloride (Cl) ⇌ C=CCCc1cccc([N+](=O)[O-])c1 + chlorine (ClCl): 93.2
O=[N+]([O-])c1cccc(CCCCCl)c1 ⇌ C=CCCc1cccc([N+](=O)[O-])c1 + hydrogen chloride (Cl): 62.0
CC(Br)Cc1cccc(CC(F)(F)F)c1 ⇌ C=CCc1cccc(CC(F)(F)F)c1 + hydrogen bromide (Br): 83.6
C=CC(Cl)c1cccc(CC(F)(F)F)c1 + hydrogen chloride (Cl) ⇌ C=CCc1cccc(CC(F)(F)F)c1 + chlorine (ClCl): 120.4
C=CCc1cccc(C(Cl)C(F)(F)F)c1 + hydrogen chloride (Cl) ⇌ C=CCc1cccc(CC(F)(F)F)c1 + chlorine (ClCl): 100.2
FC(F)(F)Cc1cccc(CCCCl)c1 ⇌ C=CCc1cccc(CC(F)(F)F)c1 + hydrogen chloride (Cl): 66.6
CC(Cl)Cc1cccc(CC(F)(F)F)c1 ⇌ C=CCc1cccc(CC(F)(F)F)c1 + hydrogen chloride (Cl): 75.0
C=CCc1cccc(CC(F)(F)F)c1[N+](=O)[O-] + water (O) ⇌ C=CCc1cccc(CC(F)(F)F)c1 + nitric acid (O[N+](=O)[O-]): 108.3
propene (C=CC) + Cc1cccc(CC(F)(F)F)c1 ⇌ C=CCc1cccc(CC(F)(F)F)c1 + methane (C): -9.9
FC(F)(F)Cc1cccc(CC(Br)CBr)c1 ⇌ C=CCc1cccc(CC(F)(F)F)c1 + bromine (BrBr): 127.4
CCCc1cccc(CCC#N)c1 ⇌ C=CCc1cccc(CCC#N)c1 + hydrogen ([H][H]): 128.8
C=CCc1cc(CCC#N)ccc1Cl + hydrogen chloride (Cl) ⇌ C=CCc1cccc(CCC#N)c1 + chlorine (ClCl): 123.6
CC(Br)Cc1cccc(CCC#N)c1 ⇌ C=CCc1cccc(CCC#N)c1 + hydrogen bromide (Br): 86.6
C=CCc1cccc(C)c1 + CCC#N ⇌ C=CCc1cccc(CCC#N)c1 + methane (C): -11.8
N#CCCc1cccc(CC(Br)CBr)c1 ⇌ C=CCc1cccc(CCC#N)c1 + bromine (BrBr): 129.8
C=CC(Cl)c1cccc(CCC#N)c1 + hydrogen chloride (Cl) ⇌ C=CCc1cccc(CCC#N)c1 + chlorine (ClCl): 121.7
C=CCc1cccc(CCC(N)=O)c1 ⇌ C=CCc1cccc(CCC#N)c1 + water (O): 74.4
C=CCc1cccc(CCC#N)c1Cl + hydrogen chloride (Cl) ⇌ C=CCc1cccc(CCC#N)c1 + chlorine (ClCl): 126.9
C=Cc1cccc(C)c1 + methylcyclobutane (CC1CCC1) ⇌ C=Cc1cccc(CC2CCC2)c1 + methane (C): -14.5
BrCCc1cccc(CC2CCC2)c1 ⇌ C=Cc1cccc(CC2CCC2)c1 + hydrogen bromide (Br): 64.0
C=Cc1cccc(CC(C)CC)c1 ⇌ C=Cc1cccc(CC2CCC2)c1 + hydrogen ([H][H]): 146.0
C=Cc1cccc(CC2CCC2)c1Cl + hydrogen chloride (Cl) ⇌ C=Cc1cccc(CC2CCC2)c1 + chlorine (ClCl): 121.8
C=Cc1cc(CC2CCC2)ccc1[N+](=O)[O-] + water (O) ⇌ C=Cc1cccc(CC2CCC2)c1 + nitric acid (O[N+](=O)[O-]): 114.9
C=Cc1cccc(CC2CC(Cl)C2)c1 + hydrogen chloride (Cl) ⇌ C=Cc1cccc(CC2CCC2)c1 + chlorine (ClCl): 135.5
CC(Cl)c1cccc(CC2CCC2)c1 ⇌ C=Cc1cccc(CC2CCC2)c1 + hydrogen chloride (Cl): 60.4
C1=CCC(c2cccc(CC3CCC3)c2)CC1 ⇌ C=Cc1cccc(CC2CCC2)c1 + 1,3-butadiene (C=CC=C): 156.6